Conformers of C[C@@H]1CN[C@H](/C=N/O)C[C@H]1/N=C/[C@@H]1CC[C@@H]2[C@@H](COC[C@H]2NO)C1 (calculated, gas phase, atoms numbered as in the SMILES, hydrogens last, ±0.004 eV)

conformer	shape	energy above the lowest (eV)
1	N4-C5-C6-N7 -21°; C6-N7-O8-H34 -178°; C9-C10-N11-C12 -120°; N11-C12-C13-C14 3°; C20-C21-N22-O23 172°; C1 on C2 axial; C6 on C5 equatorial; N11 on C10 axial; C12 on C13 equatorial; C21 on C16 equatorial; C18 on C17 axial; C15 on C16 axial; C24 on C17 equatorial; N22 on C21 axial	0.000
2	N4-C5-C6-N7 128°; C6-N7-O8-H34 178°; C9-C10-N11-C12 -123°; N11-C12-C13-C14 -1°; C20-C21-N22-O23 -68°; C1 on C2 axial; C6 on C5 equatorial; N11 on C10 axial; C12 on C13 equatorial; C21 on C16 equatorial; C18 on C17 axial; C15 on C16 axial; C24 on C17 equatorial; N22 on C21 axial	0.053
3	N4-C5-C6-N7 129°; C6-N7-O8-H34 179°; C9-C10-N11-C12 -120°; N11-C12-C13-C14 -119°; C20-C21-N22-O23 -69°; C1 on C2 axial; C6 on C5 equatorial; N11 on C10 axial; C12 on C13 equatorial; C21 on C16 equatorial; C18 on C17 axial; C15 on C16 axial; C24 on C17 equatorial; N22 on C21 axial	0.061
4	N4-C5-C6-N7 130°; C6-N7-O8-H34 179°; C9-C10-N11-C12 -116°; N11-C12-C13-C14 -115°; C20-C21-N22-O23 -68°; C1 on C2 axial; C6 on C5 equatorial; N11 on C10 axial; C12 on C13 equatorial; C21 on C16 equatorial; C18 on C17 axial; C15 on C16 axial; C24 on C17 equatorial; N22 on C21 axial	0.061
5	N4-C5-C6-N7 116°; C6-N7-O8-H34 180°; C9-C10-N11-C12 -114°; N11-C12-C13-C14 5°; C20-C21-N22-O23 77°	0.151